A distorted molecule: calculated positions (Å) and forces (eV/Å, ±0.009); atoms in the order of the SMILES, hydrogens last

C=C(C)/C=N\OC(=O)CCCO

Energy above the relaxed shape: 1.626 eV

atom x y z Fx Fy Fz
C1 -1.871 3.780 0.578 -0.474 -0.459 -2.367
C2 -1.418 2.573 0.743 0.926 -2.320 3.678
C3 -1.004 2.040 2.163 -3.904 1.573 -0.206
C4 -1.371 1.718 -0.364 1.546 -2.745 -3.610
N5 -0.854 0.515 -0.597 -0.867 1.292 1.531
O6 -0.378 -0.102 0.635 -0.298 0.588 -1.202
C7 0.042 -1.420 0.490 -3.600 2.989 -5.946
O8 0.504 -1.877 1.409 3.431 -3.445 6.357
C9 -0.149 -2.101 -0.827 2.891 1.231 -0.980
C10 1.156 -1.844 -1.755 -1.450 4.202 4.854
C11 2.427 -1.992 -0.944 1.361 0.088 -2.735
O12 2.545 -3.214 -0.325 -0.690 -1.266 1.872
H13 -2.214 4.072 -0.373 -0.230 0.449 -1.140
H14 -2.072 4.404 1.325 -0.362 2.453 3.020
H15 -1.657 1.189 2.514 0.903 0.779 -0.659
H16 -0.013 1.799 2.172 2.467 -0.891 0.142
H17 -1.193 2.878 2.873 0.253 -0.545 -0.435
H18 -1.660 2.131 -1.362 0.026 -0.225 0.959
H19 -0.193 -3.138 -0.779 -0.228 -1.740 0.936
H20 -0.946 -1.753 -1.382 -1.759 0.847 -0.826
H21 1.069 -0.778 -2.068 0.216 -0.603 0.027
H22 1.027 -2.409 -2.554 0.011 -2.828 -3.452
H23 2.587 -1.188 -0.241 -0.147 0.478 0.078
H24 3.262 -1.960 -1.725 -0.741 0.166 1.189
H25 1.999 -3.187 0.501 0.718 -0.068 -1.086